**Molecules in contact (calculated, isolated molecules, best geometry found, against the relaxed molecules far apart, machine-learned potential, ±0.4 kJ/mol)**

pair,interaction energy (kJ/mol)
CSC with O=S=O,-30.8
FCC1CC1 with Cl,-20.1
N=C[SiH3] with CC(C)=O,-21.4
C[C@@H](O)[C@@H](O)Cl with CF,-8.3
C[C@@H](O)S with CCl,-19.2
CO/C=C/C=O with COC,-16.1
CS with CSC,-16.1
Br with O=C=O,-6.6
Fc1ccccc1 with Fc1ccccc1,-15.3
Cl[C@@H]1CO1 with F,-32.8
C=O with OC=O,-40.1
CC#N with CC(C)(C)C,-8.6